Distorted molecules: computed positions (Å), displacements from the relaxed shape (Å), forces (eV/Å, ±0.009) and work on the way back, half of force times distance (eV); atoms in the order of the SMILES, hydrogens last

# O=C[C@@H](/C=C\C(=O)O)CF

{"atoms": ["O", "C", "C", "C", "C", "C", "O", "O", "C", "F", "H", "H", "H", "H", "H", "H", "H"],
 "positions": [[0.402, -2.497, 1.499], [0.359, -2.283, 0.522], [0.204, -1.024, 0.058], [0.06, -0.144, 0.954], [-0.506, 1.121, 1.003], [-1.353, 1.729, -0.506], [-1.211, 1.424, -1.454], [-2.027, 2.785, -0.078], [1.478, -0.511, -0.941], [2.768, -0.436, -0.127], [0.729, -2.955, -0.266], [-0.577, -1.052, -0.823], [0.371, -0.236, 1.93], [-0.901, 1.843, 1.761], [-2.57, 3.038, -0.757], [1.558, -1.146, -1.731], [1.362, 0.48, -1.368]],
 "displacements": [[0.138, 0.202, -0.031], [-0.08, 0.048, 0.124], [-0.041, -0.113, 0.144], [0.082, -0.173, -0.096], [0.182, -0.067, 0.023], [-0.061, 0.017, -0.249], [-0.046, 0.166, -0.083], [0.01, -0.022, -0.067], [0.031, -0.017, -0.024], [0.184, 0.074, -0.006], [-0.027, 0.088, 0.121], [0.021, -0.132, -0.04], [0.004, 0.042, -0.081], [-0.074, 0.054, -0.105], [-0.175, -0.05, 0.104], [-0.052, 0.047, 0.007], [0.048, -0.03, -0.06]],
 "forces": [[0.611, -8.933, 33.95], [1.88, 2.298, -29.93], [0.716, 0.878, -14.224], [-3.755, 12.332, 8.425], [-2.752, 0.013, -4.375], [-0.355, 7.001, 30.751], [3.887, -9.879, -29.019], [0.39, 0.452, 3.42], [0.763, 0.88, 4.255], [-2.878, -0.508, -1.884], [-0.328, -1.227, -1.071], [0.925, 0.249, 1.557], [1.243, -1.535, 2.01], [1.381, -1.298, -0.032], [-2.196, 1.439, -2.715], [0.918, -2.332, -1.84], [-0.45, 0.172, 0.723]],
 "work": [[1.386], [1.876], [1.088], [1.625], [0.301], [3.758], [-0.295], [0.118], [0.047], [0.278], [0.114], [0.038], [0.111], [0.084], [-0.015], [0.085], [0.035]]}

Sum of the work: 10.635 eV. Energy above the relaxed shape: 9.839 eV

# C=C/C=C(/C(=O)c1ccncc1)c1cccs1

{"atoms": ["C", "C", "C", "C", "C", "O", "C", "C", "C", "N", "C", "C", "C", "C", "C", "C", "S", "H", "H", "H", "H", "H", "H", "H", "H", "H", "H", "H"],
 "positions": [[0.839, -1.583, -4.364], [0.41, -1.443, -3.226], [0.944, -0.569, -2.13], [0.641, -0.313, -0.925], [1.508, 0.518, -0.052], [2.647, 0.613, -0.344], [0.901, 1.276, 0.96], [1.641, 1.661, 2.123], [1.12, 2.412, 3.108], [-0.05, 2.844, 3.138], [-0.876, 2.62, 2.111], [-0.388, 1.81, 1.066], [-0.562, -1.019, -0.282], [-0.655, -1.605, 0.991], [-2.012, -2.061, 1.358], [-2.857, -1.706, 0.27], [-2.145, -0.978, -0.998], [0.366, -2.064, -5.1], [1.603, -0.849, -4.713], [-0.475, -2.1, -2.889], [1.878, -0.047, -2.465], [2.748, 1.358, 2.156], [1.756, 2.761, 3.962], [-1.843, 2.975, 2.108], [-1.139, 1.62, 0.157], [0.094, -1.668, 1.596], [-2.271, -2.464, 2.242], [-3.926, -1.905, 0.356]],
 "displacements": [[-0.004, -0.083, 0.066], [0.015, 0.001, -0.059], [-0.057, 0.005, 0.053], [0.045, 0.068, -0.018], [0.038, 0.016, 0.014], [-0.016, 0.028, -0.059], [0.028, -0.033, -0.088], [-0.045, 0.009, -0.002], [-0.032, -0.022, -0.033], [0.05, -0.059, 0.002], [-0.015, 0.034, 0.025], [0.044, 0.02, 0.035], [0.029, -0.033, 0.012], [0.022, -0.046, 0.041], [-0.024, -0.076, 0.076], [0.031, 0.011, -0.02], [-0.001, -0.025, 0.049], [-0.033, 0.104, 0.053], [-0.06, 0.027, 0.046], [-0.048, -0.024, -0.029], [-0.015, -0.008, 0.025], [0.038, 0.045, -0.001], [0.0, 0.059, -0.035], [0.025, -0.008, 0.014], [-0.032, 0.058, -0.062], [-0.082, -0.005, -0.009], [-0.017, 0.004, 0.033], [0.017, 0.029, 0.086]],
 "forces": [[5.095, 3.237, -5.727], [-5.065, -0.652, 10.134], [3.363, -0.119, -6.375], [-3.974, -1.794, 4.78], [-2.027, -1.094, -2.489], [3.481, 0.405, -0.071], [-1.006, 3.06, 5.585], [3.496, -2.402, -2.885], [4.255, 0.109, 2.307], [-5.636, 2.583, 0.484], [3.585, -2.249, -0.642], [-3.137, -0.464, -3.632], [0.146, 0.252, 1.087], [-5.529, 0.29, -3.887], [2.176, 3.211, -5.802], [-1.042, -2.087, 4.161], [1.327, 0.907, -1.424], [-1.516, -2.297, -2.412], [-0.187, -0.874, 0.175], [1.307, 1.029, -0.515], [-0.747, -0.363, 0.162], [-1.808, 0.427, 0.062], [-0.328, -0.7, -0.799], [-1.752, 0.777, 0.123], [1.632, 0.379, 2.061], [4.54, -0.422, 3.49], [-0.953, -1.344, 2.629], [0.305, 0.194, -0.58]],
 "work": [[0.334], [0.337], [0.265], [0.193], [0.065], [0.02], [0.31], [0.087], [0.107], [0.217], [0.073], [0.137], [-0.004], [0.147], [0.369], [0.069], [0.047], [0.158], [0.002], [0.036], [-0.009], [0.025], [0.007], [0.024], [0.079], [0.201], [-0.049], [0.02]]}

Sum of the work: 3.267 eV. Energy above the relaxed shape: 3.158 eV

# C[S@@](=O)[C@@H](O)[C@H](O)CC(=O)O

{"atoms": ["C", "S", "O", "C", "O", "C", "O", "C", "C", "O", "O", "H", "H", "H", "H", "H", "H", "H", "H", "H", "H"],
 "positions": [[0.398, -2.056, -1.68], [1.846, -1.245, -0.97], [2.23, -0.131, -1.906], [0.942, -0.433, 0.43], [1.855, -0.076, 1.395], [0.182, 0.867, -0.095], [1.156, 1.834, -0.28], [-0.817, 1.339, 0.889], [-2.029, 0.416, 1.052], [-2.176, -0.57, 0.412], [-2.894, 0.912, 1.948], [0.777, -2.487, -2.621], [0.117, -2.867, -1.039], [-0.372, -1.379, -1.873], [0.216, -1.144, 0.836], [2.167, 0.81, 1.123], [-0.327, 0.582, -1.045], [1.745, 1.511, -1.067], [-1.125, 2.332, 0.567], [-0.361, 1.457, 1.854], [-3.669, 0.292, 1.949]],
 "displacements": [[-0.026, 0.002, 0.002], [0.006, -0.015, -0.015], [0.008, -0.007, -0.014], [0.01, -0.008, -0.002], [0.014, -0.006, -0.033], [-0.024, 0.05, 0.007], [-0.01, 0.0, 0.036], [-0.019, -0.007, -0.011], [-0.034, -0.034, 0.027], [-0.002, 0.001, 0.005], [-0.016, -0.004, 0.025], [0.007, 0.0, -0.002], [0.019, -0.02, -0.032], [0.013, -0.025, -0.01], [-0.029, 0.028, 0.009], [-0.01, 0.008, -0.052], [-0.02, 0.007, -0.011], [0.038, -0.001, -0.01], [0.012, -0.001, -0.021], [-0.019, -0.008, -0.03], [-0.057, 0.003, 0.009]],
 "forces": [[2.032, -0.909, -0.693], [-0.544, 0.264, 0.119], [-0.057, -0.046, 0.125], [-1.02, 0.484, -0.485], [0.467, 0.582, 0.261], [0.595, -2.694, -1.118], [1.683, 0.287, -1.811], [-0.901, 0.173, 0.474], [1.372, 2.25, -0.05], [-0.66, -1.563, -0.537], [-1.066, -1.048, -0.036], [-0.241, 0.199, 0.279], [-0.31, -0.327, 0.467], [-1.244, 1.025, -0.165], [0.288, -0.097, -0.097], [-0.082, -0.368, 0.215], [0.317, 0.362, 0.51], [-1.451, 0.489, 1.729], [-0.326, 0.043, 0.142], [0.262, 0.154, 0.585], [0.884, 0.741, 0.088]],
 "work": [[0.028], [0.005], [0.001], [0.007], [0.003], [0.078], [0.041], [-0.005], [0.062], [0.001], [-0.01], [0.001], [0.007], [0.02], [0.006], [0.007], [0.005], [0.036], [0.003], [0.012], [0.024]]}

Sum of the work: 0.332 eV. Energy above the relaxed shape: 0.339 eV